Calculated bonds broken and formed (isolated molecules, 298.15 K, bond dissociation enthalpies in kcal/mol, from a machine-learned potential, ±0.6 kcal/mol)

CS(=O)(=O)c1ccc(-c2ccncc2)cc1 + chloromethane, CCl -> methane, C + O=S(=O)(CCl)c1ccc(-c2ccncc2)cc1; broken H-C in CS(=O)(=O)c1ccc(-c2ccncc2)cc1 104.2, C-Cl in chloromethane, CCl 83.6; formed H-C in methane, C 104.7, C-Cl in O=S(=O)(CCl)c1ccc(-c2ccncc2)cc1 82.2; ΔH 187.8 - 186.9 = 0.9 kcal/mol

CS(=O)(=O)c1ccc(OS(=O)(=O)O)cc1 + ammonia, N -> CS(=O)(=O)c1ccc(N)cc1 + O=S(=O)(O)O; broken C-O in CS(=O)(=O)c1ccc(OS(=O)(=O)O)cc1 100.8, N-H in ammonia, N 107.2; formed C-N in CS(=O)(=O)c1ccc(N)cc1 106.3, O-H in O=S(=O)(O)O 109.7; ΔH 208.0 - 216.0 = -8.0 kcal/mol